**Geometry and vibrations (computed, gas phase, Å, at the energy minimum)**

**N#C[C@H]1Cc2cnncc2[C@@H]1[N+](=O)[O-], C8H6N4O2**

Vibrational wavenumbers, cm⁻¹: 43, 54, 90, 122, 134, 223, 243, 302, 358, 404, 419, 429, 512, 558, 572, 620, 693, 750, 764, 799, 847, 864, 904, 930, 944, 960, 984, 1024, 1048, 1068, 1152, 1164, 1199, 1213, 1250, 1276, 1296, 1309, 1331, 1354, 1373, 1396, 1484, 1496, 1612, 1620, 1626, 2296, 3077, 3122, 3133, 3146, 3194, 3200
Zero-point energy: 370.7 kJ/mol
Entropy at 298.15 K (vibrations below 60 cm^-1 counted as 60): 439.9 J/(mol K)
Rotational constants (GHz): 0.899, 0.682, 0.496

20
N#C[C@H]1Cc2cnncc2[C@@H]1[N+](=O)[O-]
N -1.238 2.774 -0.627
N -1.471 2.737 0.685
C -0.624 1.752 -1.222
C -1.093 1.684 1.408
H -1.326 1.742 2.462
H 0.608 -0.532 2.386
H 1.262 -0.464 -1.712
H -0.477 1.850 -2.288
C 0.059 -0.685 1.460
C 0.963 -1.269 0.341
C -0.202 0.639 -0.507
C -0.440 0.591 0.847
C 2.361 -0.894 0.559
O -0.741 -1.243 -2.840
O -1.153 -2.298 -0.986
N 3.460 -0.575 0.730
C 0.482 -0.616 -0.973
H 0.894 -2.352 0.283
N -0.554 -1.477 -1.661
H -0.770 -1.365 1.655

**N#C[C@H]1Cc2nnoc2[C@H]1S(N)(=O)=O, C6H6N4O3S**

Vibrational wavenumbers, cm⁻¹: 72, 82, 92, 130, 152, 232, 241, 267, 277, 295, 339, 371, 421, 442, 444, 490, 529, 548, 562, 650, 666, 697, 737, 770, 825, 866, 920, 980, 1002, 1036, 1047, 1086, 1156, 1190, 1198, 1220, 1242, 1262, 1315, 1350, 1374, 1425, 1433, 1464, 1504, 1583, 1645, 2296, 3074, 3082, 3123, 3138, 3534, 3661
Zero-point energy: 356.1 kJ/mol
Entropy at 298.15 K (vibrations below 60 cm^-1 counted as 60): 455.3 J/(mol K)
Rotational constants (GHz): 1.074, 0.602, 0.439

20
N#C[C@H]1Cc2nnoc2[C@H]1S(N)(=O)=O
H 0.201 2.795 -1.386
S 0.213 0.568 -1.645
C -0.284 1.867 1.110
N 0.846 2.066 -1.656
C 0.084 0.456 1.183
H 1.383 2.245 -2.490
H -1.299 -0.552 2.559
C -1.133 -0.479 1.487
H 1.894 0.073 -0.066
O 0.785 -2.649 -0.556
N -0.573 2.985 1.051
O 0.851 -0.166 -2.684
C -0.635 -1.726 0.847
N -0.941 -3.060 0.797
N -0.169 -3.658 0.021
C 0.821 -0.105 -0.086
C 0.407 -1.531 0.018
H 0.794 0.350 2.004
O -1.206 0.632 -1.513
H -2.038 -0.109 1.008